Bond lengths and angles of COC(=O)Cc1cccc(C=[N+]=[N-])c1 (computed, isolated molecules, atoms numbered as in the SMILES, hydrogens last):

| bond | length (Å) |
| --- | --- |
| C1-O2 | 1.432 |
| O2-C3 | 1.342 |
| C3=O4 | 1.204 |
| C3-C5 | 1.509 |
| C5-C6 | 1.510 |
| C6:C7 | 1.393 |
| C7:C8 | 1.391 |
| C8:C9 | 1.387 |
| C9:C10 | 1.400 |
| C10-C11 | 1.452 |
| C11=N12 | 1.301 |
| N12=N13 | 1.139 |
| C10:C14 | 1.398 |
| C14:C6 | 1.391 |
| C1-H15 | 1.084 |
| C1-H16 | 1.087 |
| C1-H17 | 1.087 |
| C5-H18 | 1.088 |
| C5-H19 | 1.087 |
| C7-H20 | 1.081 |
| C8-H21 | 1.081 |
| C9-H22 | 1.082 |
| C11-H23 | 1.076 |
| C14-H24 | 1.083 |

| angle | value (degrees) |
| --- | --- |
| C1-O2-C3 | 114.4 |
| O2-C3-O4 | 123.7 |
| O2-C3-C5 | 111.4 |
| O4-C3-C5 | 124.9 |
| C3-C5-C6 | 109.6 |
| C5-C6-C7 | 120.7 |
| C5-C6-C14 | 119.7 |
| C7-C6-C14 | 119.6 |
| C6-C7-C8 | 119.8 |
| C7-C8-C9 | 120.7 |
| C8-C9-C10 | 120.1 |
| C9-C10-C11 | 122.4 |
| C9-C10-C14 | 118.9 |
| C11-C10-C14 | 118.7 |